A distorted molecule, calculated positions (Å), relaxed positions (Å), forces (eV/Å, ±0.009) and work on the way back, half of force times distance (eV). Atoms in the order of the SMILES, hydrogens last

# C#CCc1cccc(C#N)c1

atom x y z x0 y0 z0 Fx Fy Fz work
C1 2.98 -1.74 -1.26 2.98 -1.70 -1.25 -3.71 5.54 0.16 0.11
C2 2.30 -0.70 -1.23 2.30 -0.71 -1.30 1.04 -1.56 -0.43 0.02
C3 1.43 0.57 -1.26 1.46 0.49 -1.34 -0.27 -3.88 -4.15 0.32
C4 0.32 0.39 -0.29 0.36 0.44 -0.31 2.17 2.72 1.60 0.10
C5 0.58 1.00 0.97 0.55 0.99 0.96 -1.77 -0.32 0.80 0.02
C6 -0.43 0.99 1.97 -0.46 0.93 1.92 -0.62 -1.65 -1.89 0.11
C7 -1.64 0.28 1.68 -1.66 0.32 1.62 2.16 0.36 -2.95 0.07
C8 -1.88 -0.32 0.38 -1.86 -0.23 0.36 2.68 2.15 1.60 0.11
C9 -3.12 -0.90 0.09 -3.11 -0.87 0.04 -4.40 -2.11 -1.15 -0.02
N10 -4.18 -1.40 -0.18 -4.11 -1.38 -0.21 3.60 1.64 0.92 0.13
C11 -0.86 -0.16 -0.61 -0.85 -0.17 -0.60 -2.69 -2.14 0.60 0.00
H12 3.58 -2.54 -1.25 3.58 -2.58 -1.21 1.77 -2.49 0.02 0.05
H13 1.03 0.66 -2.40 1.03 0.59 -2.34 0.72 -0.31 2.65 0.09
H14 2.07 1.37 -1.16 2.08 1.37 -1.18 0.89 1.78 0.78 0.00
H15 1.52 1.50 1.18 1.49 1.47 1.19 -0.01 -0.12 -0.23 0.00
H16 -0.30 1.44 2.94 -0.29 1.37 2.89 0.06 0.14 0.12 -0.01
H17 -2.44 0.30 2.32 -2.45 0.27 2.36 -1.77 -0.11 1.88 0.05
H18 -1.03 -0.69 -1.54 -1.02 -0.61 -1.58 0.16 0.35 -0.35 0.02

Sum of the work: 1.16 eV. Energy above the relaxed shape: 1.18 eV